Enthalpies of isomers, calculated (isolated molecules, 298.15 K)

C8H7F3O (±0.9 kJ/mol)

| isomer | enthalpy above the lowest of these (kJ/mol) |
| --- | --- |
| C=C/C=C(\C(=O)C=C)C(F)(F)F | 0.0 |
| C=C/C=C(/C(=O)C=C)C(F)(F)F | 3.5 |

C15H15N3O4S2 (±1.4 kJ/mol)

| isomer | enthalpy above the lowest of these (kJ/mol) |
| --- | --- |
| COc1ccc(S(=O)(=O)N[C@@H]2S[C@H]2CC(=O)c2ccccc2)nn1 | 0.0 |
| COc1ccc(S(=O)(=O)N[C@@H]2S[C@@H]2CC(=O)c2ccccc2)nn1 | 5.8 |

C5H7F2N3OS (±2 kJ/mol)

| isomer | enthalpy above the lowest of these (kJ/mol) |
| --- | --- |
| OCCC(F)(F)Nc1ncns1 | 0.0 |
| CS[C@@](O)(c1ncn[nH]1)C(F)F | 55.9 |

C12H16N2O (±1 kJ/mol)

| isomer | enthalpy above the lowest of these (kJ/mol) |
| --- | --- |
| c1cc2c(cn1)O[C@@H]1CCCC[C@@H]1CN2 | 0.0 |
| c1cc2c(cn1)O[C@@H]1CCCC[C@H]1CN2 | 0.1 |

C4H9NO4 (±1.7 kJ/mol)

| isomer | enthalpy above the lowest of these (kJ/mol) |
| --- | --- |
| NC(=O)C(O)(O)CCO | 0.0 |
| COCN(CO)C(=O)O | 48.4 |

C4H6BNO3 (±1.7 kJ/mol)

| isomer | enthalpy above the lowest of these (kJ/mol) |
| --- | --- |
| N#CCC(=O)CB(O)O | 0.0 |
| N#C/C=C(\O)CB(O)O | 16.0 |
| C=C[C@@H](N=C=O)B(O)O | 48.3 |
| N#CC[C@@H]1O[C@H]1B(O)O | 118.2 |
| NC(=O)[C@@H]1C=C1B(O)O | 121.9 |
| C=C[C@@H](OC#N)B(O)O | 152.6 |